# Bond dissociation enthalpy by substituent (computed, isolated molecules, 298.15 K, machine-learned potential, ±0.5 kcal/mol)

substituent	molecule	product	bond dissociation enthalpy (kcal/mol)
tert-butyl	CCc1ccc(C(C)(C)C)nn1	CCc1[c]cc(C(C)(C)C)nn1 + [H]	110.2
dimethylamino	CCc1ccc(N(C)C)nn1	CCc1[c]cc(N(C)C)nn1 + [H]	110.3
isopropyl	CCc1ccc(C(C)C)nn1	CCc1[c]cc(C(C)C)nn1 + [H]	110.3
ethyl	CCc1ccc(CC)nn1	CCc1[c]cc(CC)nn1 + [H]	110.4
aminomethyl	CCc1ccc(CN)nn1	CCc1[c]cc(CN)nn1 + [H]	110.5
methyl	CCc1ccc(C)nn1	CCc1[c]cc(C)nn1 + [H]	110.5
cyclopropyl	CCc1ccc(C2CC2)nn1	CCc1[c]cc(C2CC2)nn1 + [H]	110.6
benzyl	CCc1ccc(Cc2ccccc2)nn1	CCc1[c]cc(Cc2ccccc2)nn1 + [H]	110.6
phenyl	CCc1ccc(-c2ccccc2)nn1	CCc1[c]cc(-c2ccccc2)nn1 + [H]	110.6
H	CCc1cccnn1	CCc1[c]ccnn1 + [H]	110.6
amino	CCc1ccc(N)nn1	CCc1[c]cc(N)nn1 + [H]	110.7
vinyl	C=Cc1ccc(CC)nn1	C=Cc1c[c]c(CC)nn1 + [H]	110.7
ethynyl	C#Cc1ccc(CC)nn1	C#Cc1c[c]c(CC)nn1 + [H]	110.9
methylthio	CCc1ccc(SC)nn1	CCc1[c]cc(SC)nn1 + [H]	110.9
methoxy	CCc1ccc(OC)nn1	CCc1[c]cc(OC)nn1 + [H]	111.0
mercapto	CCc1ccc(S)nn1	CCc1[c]cc(S)nn1 + [H]	111.0
bromo	CCc1ccc(Br)nn1	CCc1[c]cc(Br)nn1 + [H]	111.0
acetyl	CCc1ccc(C(C)=O)nn1	CCc1[c]cc(C(C)=O)nn1 + [H]	111.0
methoxycarbonyl	CCc1ccc(C(=O)OC)nn1	CCc1[c]cc(C(=O)OC)nn1 + [H]	111.1
chloro	CCc1ccc(Cl)nn1	CCc1[c]cc(Cl)nn1 + [H]	111.2
formyl	CCc1ccc(C=O)nn1	CCc1[c]cc(C=O)nn1 + [H]	111.3
acetoxy	CCc1ccc(OC(C)=O)nn1	CCc1[c]cc(OC(C)=O)nn1 + [H]	111.3
acetamido	CCc1ccc(NC(C)=O)nn1	CCc1[c]cc(NC(C)=O)nn1 + [H]	111.3
hydroxymethyl	CCc1ccc(CO)nn1	CCc1[c]cc(CO)nn1 + [H]	111.3
hydroxy	CCc1ccc(O)nn1	CCc1[c]cc(O)nn1 + [H]	111.4
carbamoyl	CCc1ccc(C(N)=O)nn1	CCc1[c]cc(C(N)=O)nn1 + [H]	111.4
fluoro	CCc1ccc(F)nn1	CCc1[c]cc(F)nn1 + [H]	111.5
cyano	CCc1ccc(C#N)nn1	CCc1[c]cc(C#N)nn1 + [H]	111.6
trifluoromethyl	CCc1ccc(C(F)(F)F)nn1	CCc1[c]cc(C(F)(F)F)nn1 + [H]	111.6
methylsulfonyl	CCc1ccc(S(C)(=O)=O)nn1	CCc1[c]cc(S(C)(=O)=O)nn1 + [H]	111.7
carboxy	CCc1ccc(C(=O)O)nn1	CCc1[c]cc(C(=O)O)nn1 + [H]	112.0
nitro	CCc1ccc([N+](=O)[O-])nn1	CCc1[c]cc([N+](=O)[O-])nn1 + [H]	112.0

substituent	molecule	product	bond dissociation enthalpy (kcal/mol)
methoxy	COCN(C)C(=O)CF	COCN(C)[C]=O + [CH2]F	83.0
dimethylamino	CN(C)CN(C)C(=O)CF	CN(C)CN(C)[C]=O + [CH2]F	83.0
tert-butyl	CN(CC(C)(C)C)C(=O)CF	CN([C]=O)CC(C)(C)C + [CH2]F	83.3
H	CN(C)C(=O)CF	CN(C)[C]=O + [CH2]F	83.4
ethyl	CCCN(C)C(=O)CF	CCCN(C)[C]=O + [CH2]F	83.5
isopropyl	CC(C)CN(C)C(=O)CF	CC(C)CN(C)[C]=O + [CH2]F	83.6
cyclopropyl	CN(CC1CC1)C(=O)CF	CN([C]=O)CC1CC1 + [CH2]F	83.6
methylthio	CSCN(C)C(=O)CF	CSCN(C)[C]=O + [CH2]F	83.7
ethynyl	C#CCN(C)C(=O)CF	C#CCN(C)[C]=O + [CH2]F	83.8
methyl	CCN(C)C(=O)CF	CCN(C)[C]=O + [CH2]F	83.8
vinyl	C=CCN(C)C(=O)CF	C=CCN(C)[C]=O + [CH2]F	83.8
phenyl	CN(Cc1ccccc1)C(=O)CF	CN([C]=O)Cc1ccccc1 + [CH2]F	83.9
fluoro	CN(CF)C(=O)CF	CN([C]=O)CF + [CH2]F	84.1
4-fluorophenyl	CN(Cc1ccc(F)cc1)C(=O)CF	CN([C]=O)Cc1ccc(F)cc1 + [CH2]F	84.1
aminomethyl	CN(CCN)C(=O)CF	CN([C]=O)CCN + [CH2]F	84.2
amino	CN(CN)C(=O)CF	CN([C]=O)CN + [CH2]F	84.4
trifluoromethyl	CN(CC(F)(F)F)C(=O)CF	CN([C]=O)CC(F)(F)F + [CH2]F	84.5
cyano	CN(CC#N)C(=O)CF	CN([C]=O)CC#N + [CH2]F	84.5
benzyl	CN(CCc1ccccc1)C(=O)CF	CN([C]=O)CCc1ccccc1 + [CH2]F	84.6
chloro	CN(CCl)C(=O)CF	CN([C]=O)CCl + [CH2]F	84.7
carboxy	CN(CC(=O)O)C(=O)CF	CN([C]=O)CC(=O)O + [CH2]F	84.8
mercapto	CN(CS)C(=O)CF	CN([C]=O)CS + [CH2]F	84.9
formyl	CN(CC=O)C(=O)CF	CN([C]=O)CC=O + [CH2]F	84.9
methoxycarbonyl	COC(=O)CN(C)C(=O)CF	COC(=O)CN(C)[C]=O + [CH2]F	85.0
bromo	CN(CBr)C(=O)CF	CN([C]=O)CBr + [CH2]F	85.0
methylsulfonyl	CN(CS(C)(=O)=O)C(=O)CF	CN([C]=O)CS(C)(=O)=O + [CH2]F	85.0
acetyl	CC(=O)CN(C)C(=O)CF	CC(=O)CN(C)[C]=O + [CH2]F	85.2
nitro	CN(C[N+](=O)[O-])C(=O)CF	CN([C]=O)C[N+](=O)[O-] + [CH2]F	85.2
acetamido	CC(=O)NCN(C)C(=O)CF	CC(=O)NCN(C)[C]=O + [CH2]F	85.2
hydroxymethyl	CN(CCO)C(=O)CF	CN([C]=O)CCO + [CH2]F	85.3
hydroxy	CN(CO)C(=O)CF	CN([C]=O)CO + [CH2]F	85.4
acetoxy	CC(=O)OCN(C)C(=O)CF	CC(=O)OCN(C)[C]=O + [CH2]F	85.8
carbamoyl	CN(CC(N)=O)C(=O)CF	CN([C]=O)CC(N)=O + [CH2]F	85.8

substituent	molecule	product	bond dissociation enthalpy (kcal/mol)
2-furyl	OCC(Cc1ccco1)B(O)O	OCC([CH]c1ccco1)B(O)O + [H]	84.8
amino	NCC(CO)B(O)O	N[CH]C(CO)B(O)O + [H]	92.7
hydroxy	OCC(CO)B(O)O	O[CH]C(CO)B(O)O + [H]	93.7
trimethylsilyl	C[Si](C)(C)CC(CO)B(O)O	C[Si](C)(C)[CH]C(CO)B(O)O + [H]	95.2
cyanomethyl	N#CCCC(CO)B(O)O	N#CC[CH]C(CO)B(O)O + [H]	97.7
H	CC(CO)B(O)O	[CH2]C(CO)B(O)O + [H]	101.1